## Computed geometry (gas phase, Å, at the energy minimum)

32
C12H13BrClFN2O2
N 3.7915 2.3404 -1.1827
H 0.2436 -1.9626 -0.4906
Br 1.2782 -0.2215 -2.2119
H -1.5196 1.5158 1.6009
C 1.4674 2.1520 -0.7314
O 0.1746 -1.5787 1.5016
C -2.0352 -0.6015 -1.4269
H -1.3578 -0.7263 -2.2659
Cl 2.2300 3.0410 -3.2077
C -0.3928 0.7366 -0.0333
C -1.0420 -3.4360 1.8878
C -0.5202 -1.7768 0.2600
C 0.0750 2.8417 1.0974
C 2.6058 2.4524 -1.6267
H -2.7182 -1.4478 -1.3928
C 1.1518 3.0757 0.2590
N -0.5729 -2.2220 2.5429
H 1.7571 3.9652 0.3574
H 5.5718 2.5557 -1.6152
H -1.8718 -3.8566 2.4523
O 4.7587 2.7156 -2.1013
H -1.3797 -1.6158 2.6841
H -1.2482 -3.7691 -0.2720
H -2.4773 -2.7162 0.4367
C 0.7016 0.9898 -0.8683
C -1.4273 -2.9973 0.4725
H -2.6122 0.3095 -1.5737
F -2.2713 -0.3548 0.8752
H -0.2211 -4.1499 1.8712
C -1.2805 -0.5012 -0.1158
C -0.6832 1.6915 0.9448
H -0.1759 3.5512 1.8723

Structure: C[C@](F)(c1cccc(/C(Cl)=N/O)c1Br)[C@@H]1CCNO1